**Computed bonds broken and formed (isolated molecules, 298.15 K, bond dissociation enthalpies in kcal/mol, ±0.5 kcal/mol)**

CCC1CCCC(Cl)C1 + N (ammonia) → NCl + CCC1CCCCC1 (ethylcyclohexane): ΔH 33.3 kcal/mol
  broken: Cl-C in CCC1CCCC(Cl)C1 86.3, N-H in N (ammonia) 107.2
  formed: Cl-N in NCl 61.3, C-H in CCC1CCCCC1 (ethylcyclohexane) 98.9

CC(C)(C)C=CCBr + O (water) → CC(C)(C)C=CO + CBr (bromomethane): ΔH 11.0 kcal/mol
  broken: C-C in CC(C)(C)C=CCBr 101.0, O-H in O (water) 118.6
  formed: C-O in CC(C)(C)C=CO 108.0, C-H in CBr (bromomethane) 100.6

C#CCOC(=O)NCOC + F (hydrogen fluoride) → COCNF + C#CCOC=O: ΔH 69.4 kcal/mol
  broken: N-C in C#CCOC(=O)NCOC 103.2, F-H in F (hydrogen fluoride) 136.3
  formed: N-F in COCNF 70.6, C-H in C#CCOC=O 99.5

CSC(=O)C[SiH3] + Br (hydrogen bromide) → CBr (bromomethane) + O=C(S)C[SiH3]: ΔH 6.9 kcal/mol
  broken: C-S in CSC(=O)C[SiH3] 77.6, Br-H in Br (hydrogen bromide) 87.2
  formed: C-Br in CBr (bromomethane) 70.2, S-H in O=C(S)C[SiH3] 87.7